# Calculated proton affinities (isolated molecules, 298.15 K, from a machine-learned potential, ±2 kJ/mol)

## C#CCCC(O)(NC(C)=O)OC

| ion formed | atom | proton affinity (kJ/mol) |
| --- | --- | --- |
| C#CCCC(O)(NC(C)=[OH+])OC | O | 888.8 |

## COC(=O)CSCCCO

| ion formed | atom | proton affinity (kJ/mol) |
| --- | --- | --- |
| COC(=[OH+])CSCCCO | O | 896.0 |
| COC(=O)C[SH+]CCCO | S | 861.6 |

## COCCCCNC(C)=O

| ion formed | atom | proton affinity (kJ/mol) |
| --- | --- | --- |
| COCCCCNC(C)=[OH+] | O | 961.8 |

## CC(=O)CC(CC=O)CCc1ccccc1

| ion formed | atom | proton affinity (kJ/mol) |
| --- | --- | --- |
| CC(=[OH+])CC(CC=O)CCc1ccccc1 | O | 903.8 |